# Electron affinities of radicals (computed, gas phase, 298.15 K, from a machine-learned potential, ±2 kJ/mol)

| radical | anion | electron affinity (kJ/mol) |
| --- | --- | --- |
| COC(=O)C1CCC([CH]C#N)CC1 | COC(=O)C1CCC([CH-]C#N)CC1 | 151 |
| COC(=O)[C]1CCC(OC(C)=O)CC1 | COC(=O)[C-]1CCC(OC(C)=O)CC1 | 160 |
| COC(=O)[C]1CCC(C=O)CC1 | COC(=O)[C-]1CCC(C=O)CC1 | 166 |
| COC(=O)[C]1CCC(CC#N)CC1 | COC(=O)[C-]1CCC(CC#N)CC1 | 168 |
| COC(=O)C1CC[C](C=O)CC1 | COC(=O)C1CC[C-](C=O)CC1 | 171 |
| [CH2]C(=O)OC1CCC(C(=O)OC)CC1 | [CH2-]C(=O)OC1CCC(C(=O)OC)CC1 | 180 |